## Bond strengths (calculated, gas phase, 298.15 K, some bonds left out, machine-learned potential, ±1.8 kJ/mol)

### ClCOC1CCCC1

bond: radicals formed; bond dissociation enthalpy (kJ/mol)
- C-Cl: [Cl] + [CH2]OC1CCCC1; 350.8
- C-O: [CH2]Cl + [O]C1CCCC1; 358.2
- C-O: [O]CCl + [CH]1CCCC1; 354.8
- C-H: Cl[CH]OC1CCCC1 + [H]; 398.8
- C-H: ClCO[C]1CCCC1 + [H]; 400.6
- C-H: ClCOC1[CH]CCC1 + [H]; 409.5
- C-H: ClCOC1C[CH]CC1 + [H]; 404.4

### ClCc1ncns1

- C-Cl: [Cl] + [CH2]c1ncns1; 290.6
- C-C: [CH2]Cl + [c]1ncns1; 420.4
- C-H: Cl[CH]c1ncns1 + [H]; 357.2
- C-H: ClCc1n[c]ns1 + [H]; 470.9

### ClCc1nnco1

- C-Cl: [Cl] + [CH2]c1nnco1; 294.8
- C-C: [CH2]Cl + [c]1nnco1; 459.4
- C-H: Cl[CH]c1nnco1 + [H]; 371.1
- C-H: ClCc1nn[c]o1 + [H]; 507.1

### ClCc1nnno1

- C-Cl: [Cl] + [CH2]c1nnno1; 298.0
- C-H: Cl[CH]c1nnno1 + [H]; 373.5

### Clc1cc[nH]c1

- C-Cl: [Cl] + [c]1cc[nH]c1; 423.9
- C-H: Clc1[c]c[nH]c1 + [H]; 506.1
- C-H: Clc1c[c][nH]c1 + [H]; 501.7
- N-H: ClC1=C[N]C=C1 + [H]; 392.0
- C-H: Clc1[c][nH]cc1 + [H]; 508.7

### Clc1ccsn1

- C-Cl: [Cl] + [c]1ccsn1; 395.0
- C-H: Clc1[c]csn1 + [H]; 493.5
- C-H: Clc1c[c]sn1 + [H]; 490.0